**Bonds broken and formed, computed (isolated molecules, 298.15 K, bond dissociation enthalpies in kJ/mol, ±2 kJ/mol)**

NC(=O)CC(=O)C=CCC1CC1 + C -> CC=CC(=O)CC(N)=O + CC1CC1
Broken: C-C in NC(=O)CC(=O)C=CCC1CC1 416.0, C-H in C 438.0
Formed: C-C in CC=CC(=O)CC(N)=O 429.9, C-H in CC1CC1 412.2
ΔH = 854.0 - 842.1 = 11.9 kJ/mol